Conformers of N[C@@](O)(CC1CC1)[C@H]1CO1 (calculated, isolated molecules, atoms numbered as in the SMILES, hydrogens last, ±0.1 kcal/mol):

conformer  shape                                                                                                                        relative energy (kcal/mol)
1          H11-N1-C2-O3 -68°; N1-C2-O3-H13 -162°; N1-C2-C4-C5 -61°; C2-C4-C5-C6 160°; N1-C2-C8-C9 87°; hydrogen bond O3-H···O10 2.18 Å  0.00
2          H11-N1-C2-O3 -66°; N1-C2-O3-H13 -172°; N1-C2-C4-C5 178°; C2-C4-C5-C6 155°; N1-C2-C8-C9 87°                                   0.17
3          H11-N1-C2-O3 66°; N1-C2-O3-H13 -65°; N1-C2-C4-C5 178°; C2-C4-C5-C6 -160°; N1-C2-C8-C9 -26°                                   0.92
4          H11-N1-C2-O3 55°; N1-C2-O3-H13 -162°; N1-C2-C4-C5 -56°; C2-C4-C5-C6 -152°; N1-C2-C8-C9 87°; hydrogen bond O3-H···O10 2.18 Å  1.47
5          H11-N1-C2-O3 66°; N1-C2-O3-H13 -63°; N1-C2-C4-C5 -52°; C2-C4-C5-C6 -149°; N1-C2-C8-C9 -24°                                   1.64